Effects of one substituent (computed, gas phase, 298.15 K, ±2 kJ/mol):

**Bond dissociation enthalpy**

substituent	molecule	product	bond dissociation enthalpy (kJ/mol)
H	CO[SiH2]C1CC1	C[O] + [SiH2]C1CC1	481.4
cyclobutyl	C1CC(CO[SiH2]C2CC2)C1	[O]CC1CCC1 + [SiH2]C1CC1	482.4
carbamoyl	NC(=O)CO[SiH2]C1CC1	NC(=O)C[O] + [SiH2]C1CC1	484.9
trifluoromethoxy	FC(F)(F)OCO[SiH2]C1CC1	[O]COC(F)(F)F + [SiH2]C1CC1	485.1
hydroxymethyl	OCCO[SiH2]C1CC1	[O]CCO + [SiH2]C1CC1	486.6
2-thienyl	c1csc(CO[SiH2]C2CC2)c1	[O]Cc1cccs1 + [SiH2]C1CC1	491.6
cyano	N#CCO[SiH2]C1CC1	N#CC[O] + [SiH2]C1CC1	492.2

**Deprotonation enthalpy**

substituent	molecule	product	deprotonation enthalpy (kJ/mol)
methylsulfonyl	CS(=O)(=O)c1cc(C(F)(F)F)n[nH]1	CS(=O)(=O)c1cc(C(F)(F)F)n[n-]1	1346.3
formyl	O=Cc1cc(C(F)(F)F)n[nH]1	O=Cc1cc(C(F)(F)F)n[n-]1	1366.9
bromo	FC(F)(F)c1cc(Br)[nH]n1	FC(F)(F)c1cc(Br)[n-]n1	1378.1
acetoxy	CC(=O)Oc1cc(C(F)(F)F)n[nH]1	CC(=O)Oc1cc(C(F)(F)F)n[n-]1	1384.1
2-thienyl	FC(F)(F)c1cc(-c2cccs2)[nH]n1	FC(F)(F)c1cc(-c2cccs2)[n-]n1	1389.0
methoxycarbonyl	COC(=O)c1cc(C(F)(F)F)n[nH]1	COC(=O)c1cc(C(F)(F)F)n[n-]1	1390.6
ethynyl	C#Cc1cc(C(F)(F)F)n[nH]1	C#Cc1cc(C(F)(F)F)n[n-]1	1392.5
hydroxymethyl	OCc1cc(C(F)(F)F)n[nH]1	OCc1cc(C(F)(F)F)n[n-]1	1395.3
acetamido	CC(=O)Nc1cc(C(F)(F)F)n[nH]1	CC(=O)Nc1cc(C(F)(F)F)n[n-]1	1396.2
4-methoxyphenyl	COc1ccc(-c2cc(C(F)(F)F)n[nH]2)cc1	COc1ccc(-c2cc(C(F)(F)F)n[n-]2)cc1	1403.3
vinyl	C=Cc1cc(C(F)(F)F)n[nH]1	C=Cc1cc(C(F)(F)F)n[n-]1	1404.9
benzyl	FC(F)(F)c1cc(Cc2ccccc2)[nH]n1	FC(F)(F)c1cc(Cc2ccccc2)[n-]n1	1413.1
amino	Nc1cc(C(F)(F)F)n[nH]1	Nc1cc(C(F)(F)F)n[n-]1	1420.1
H	FC(F)(F)c1cc[nH]n1	FC(F)(F)c1cc[n-]n1	1422.1
methyl	Cc1cc(C(F)(F)F)n[nH]1	Cc1cc(C(F)(F)F)n[n-]1	1428.2

substituent	molecule	product	deprotonation enthalpy (kJ/mol)
acetamido	CC(=O)NCC(C#N)C(=O)O	CC(=O)NCC(C#N)C(=O)[O-]	1339.6
4-cyanophenyl	N#Cc1ccc(CC(C#N)C(=O)O)cc1	N#Cc1ccc(CC(C#N)C(=O)[O-])cc1	1342.1
cyanomethyl	N#CCCC(C#N)C(=O)O	N#CCCC(C#N)C(=O)[O-]	1343.4
2-hydroxyethyl	N#CC(CCCO)C(=O)O	N#CC(CCCO)C(=O)[O-]	1370.6
4-methoxyphenyl	COc1ccc(CC(C#N)C(=O)O)cc1	COc1ccc(CC(C#N)C(=O)[O-])cc1	1371.5
H	CC(C#N)C(=O)O	CC(C#N)C(=O)[O-]	1382.9